Distorted molecules, computed positions (Å) and forces (eV/Å, ±0.009). Atoms in the order of the SMILES, hydrogens last

CC(C)(C)C[C@@H](O)CF

Energy above the relaxed shape: 5.478 eV

atom x y z Fx Fy Fz
C1 0.200 1.818 -1.550 1.015 -2.874 -1.888
C2 -0.086 1.059 -0.255 6.051 1.253 -2.108
C3 1.109 1.488 0.759 -1.692 -1.470 -4.047
C4 -1.323 1.599 0.066 -7.069 -8.979 3.932
C5 0.033 -0.400 -0.530 2.565 -3.979 -0.819
C6 -0.181 -1.508 0.698 5.666 5.312 -2.837
O7 -1.458 -1.529 0.969 -2.916 1.199 -0.972
C8 0.509 -2.737 0.282 -12.904 -2.286 -2.028
F9 0.185 -3.597 1.287 0.221 -1.666 1.361
H10 -0.474 1.436 -2.354 0.107 0.636 0.585
H11 0.144 2.857 -1.442 -0.197 1.500 0.142
H12 1.184 1.522 -1.915 0.335 0.367 -0.084
H13 2.045 1.205 0.338 0.663 -0.903 -0.284
H14 1.167 2.507 0.694 -0.358 2.702 1.113
H15 0.861 0.953 1.584 -0.139 -0.596 3.152
H16 -1.465 2.548 0.338 -0.554 3.611 0.344
H17 -1.618 0.884 1.067 0.428 2.386 -1.419
H18 -2.232 0.918 -0.488 2.184 2.819 0.523
H19 -0.591 -0.750 -1.377 -0.278 0.310 0.633
H20 1.214 -0.767 -1.103 -3.084 1.602 1.949
H21 0.442 -1.157 1.567 -0.470 0.033 -0.355
H22 -1.540 -2.273 1.477 -1.288 -2.899 2.244
H23 1.414 -2.738 0.143 9.488 0.414 -1.516
H24 -0.155 -3.232 -0.720 2.228 1.506 2.378

CC(=O)[C@@H]1C[C@@H]1/C=C\C1CCC1

Energy above the relaxed shape: 2.104 eV

atom x y z Fx Fy Fz
C1 1.201 2.849 -2.636 -3.031 0.176 -2.598
C2 -0.077 2.642 -1.898 0.145 -1.243 -1.411
O3 -0.535 3.470 -1.176 -0.754 1.150 1.293
C4 -0.750 1.330 -2.187 0.111 2.862 3.946
C5 -2.083 1.144 -1.666 -4.233 -1.310 -1.310
C6 -1.021 0.450 -0.904 -0.533 -2.430 -3.082
C7 -0.760 0.851 0.401 3.623 -1.438 5.402
C8 -0.081 0.124 1.434 -3.176 -3.102 -6.419
C9 0.129 -1.445 1.298 2.633 2.630 -1.211
C10 1.616 -1.918 1.695 -0.606 2.118 0.758
C11 0.980 -3.125 2.279 1.215 -0.968 2.979
C12 -0.326 -2.427 2.299 -2.591 1.372 3.401
H13 1.851 2.124 -2.375 2.218 -2.643 0.516
H14 1.598 3.751 -2.381 1.003 2.562 0.490
H15 0.964 2.807 -3.751 0.522 -0.015 1.379
H16 -0.444 0.894 -3.026 1.121 -2.091 -3.045
H17 -2.853 0.503 -2.338 1.947 1.486 1.753
H18 -2.584 1.971 -1.133 0.513 -0.381 -0.527
H19 -0.888 -0.619 -1.157 -0.112 0.775 0.331
H20 -0.902 1.851 0.660 -0.415 1.618 0.087
H21 0.132 0.456 2.358 0.496 1.657 2.906
H22 -0.031 -1.853 0.315 -0.325 0.327 -0.622
H23 2.372 -2.035 0.964 0.605 -0.053 -0.915
H24 1.996 -1.230 2.480 -0.191 -0.398 -0.387
H25 0.939 -3.878 1.580 0.122 -1.962 -1.542
H26 1.442 -3.531 3.242 -0.839 0.425 -1.217
H27 -0.476 -1.843 3.259 0.344 -0.713 -0.633
H28 -1.295 -2.906 2.171 0.188 -0.413 -0.320

CCC[C@@H](C(=O)O)[Si](C)(C)C

Energy above the relaxed shape: 0.889 eV

atom x y z Fx Fy Fz
C1 1.578 -2.278 2.656 -0.896 0.689 2.968
C2 0.422 -1.332 2.296 1.375 -1.238 -2.523
C3 0.680 -0.798 0.862 -3.444 -0.920 -0.034
C4 -0.512 0.095 0.405 -0.370 -0.439 0.323
C5 -0.513 1.344 1.157 0.204 1.895 0.332
O6 0.407 2.025 1.523 2.369 -0.377 0.171
O7 -1.693 1.886 1.380 -3.265 -2.585 -1.346
Si8 -0.442 0.500 -1.441 0.371 1.300 -0.011
C9 1.299 1.083 -1.831 -0.421 -1.029 0.177
C10 -0.878 -1.006 -2.381 0.397 -1.347 -0.410
C11 -1.606 1.929 -1.911 -1.767 -0.828 1.867
H12 1.632 -3.164 2.072 -0.019 -0.531 -0.780
H13 1.399 -2.624 3.729 0.414 0.287 -1.225
H14 2.526 -1.748 2.667 0.109 -0.054 -0.193
H15 0.422 -0.438 2.842 -0.206 0.857 1.618
H16 -0.527 -1.878 2.329 0.098 0.402 0.079
H17 1.574 -0.285 0.738 1.622 1.021 0.171
H18 0.667 -1.601 0.155 0.338 -0.871 -0.338
H19 -1.519 -0.352 0.592 0.834 -0.098 -0.125
H20 -1.598 2.671 1.854 0.648 1.969 1.108
H21 2.047 0.313 -1.716 0.183 -0.417 0.282
H22 1.359 1.337 -2.860 -0.072 0.496 -1.042
H23 1.609 1.916 -1.244 0.104 0.744 0.515
H24 -1.890 -1.328 -2.194 -0.460 -0.064 0.287
H25 -0.851 -0.834 -3.456 0.215 0.118 -0.116
H26 -0.230 -1.894 -2.177 -0.360 0.784 -0.097
H27 -2.714 1.670 -1.601 2.050 0.477 -0.619
H28 -1.588 2.059 -2.975 0.022 0.279 -0.554
H29 -1.351 2.865 -1.373 -0.071 -0.522 -0.484